Bonds broken and formed (calculated, gas phase, 298.15 K, bond dissociation enthalpies in kJ/mol, machine-learned potential, ±2 kJ/mol):

CN(C)C1CC(=O)N(C(=O)O)C1 + ClCl -> Cl + CN(C)C1CC(=O)N(C(=O)O)C1Cl; broken H-C in CN(C)C1CC(=O)N(C(=O)O)C1 403, Cl-Cl in ClCl 242; formed H-Cl in Cl 431, C-Cl in CN(C)C1CC(=O)N(C(=O)O)C1Cl 332; ΔH 645 - 763 = -118 kJ/mol

BrC=CCc1ccccc1 + Cl -> Clc1ccccc1CC=CBr + [H][H]; broken C-H in BrC=CCc1ccccc1 471, Cl-H in Cl 431; formed C-Cl in Clc1ccccc1CC=CBr 407, H-H in [H][H] 435; ΔH 902 - 842 = 60 kJ/mol